Geometry (computed, gas phase, Å, at the energy minimum)

33
C17H15N
H -2.3379 3.7868 -0.9755
H -3.6949 2.1730 0.3084
H -0.6481 -0.7439 1.6571
C -1.2017 0.1192 -0.7023
H -0.9007 -0.9199 -0.6670
H 4.2678 -0.9569 1.8492
C 3.5968 -0.6577 1.0565
H -3.4244 -2.0025 2.0769
C -0.7131 -2.7686 1.2004
H 0.6673 -0.2792 -2.7240
C -0.4198 1.0233 -1.4210
C 1.8615 0.1187 -0.9988
C -3.1719 -0.4224 0.7412
H -4.2475 -0.3151 0.6599
H 1.3509 -1.9665 -1.1126
C 2.6519 1.0624 -0.3419
C -2.7809 1.8522 -0.1737
C 1.9547 -1.2180 -0.6158
H -0.2400 3.0605 -2.0634
C -2.0167 2.7579 -0.8928
H 2.8618 -2.6461 0.6970
H 2.5848 2.1046 -0.6286
C -2.3678 0.5201 -0.0525
H 4.1269 1.4211 1.1710
C 3.5167 0.6788 0.6755
C -2.7107 -1.3668 1.5696
C 2.8125 -1.6052 0.4094
C 0.8710 0.5547 -2.0508
H -1.1588 -1.7935 2.9776
C -0.8347 2.3480 -1.5066
H 1.2939 1.3621 -2.6489
N -0.2868 -3.6723 0.6183
C -1.2620 -1.6088 1.9082

Structure: N#CC/C=C\c1cccc(Cc2ccccc2)c1

23
C8H10F2O2S
H 0.0351 1.4798 -0.3892
C -0.1747 0.4680 -0.0601
O 0.0663 -1.3988 -4.5844
H 2.5323 -2.7190 -4.3176
H 2.8846 -2.1628 -2.6545
C -0.8756 1.3169 2.1382
H -1.5613 0.1153 3.7451
H -1.3213 3.2030 3.9160
H 0.7316 0.5469 -2.6663
S 0.6598 -1.7821 -3.3378
F -0.8363 2.0416 5.4582
C -1.3360 1.1088 3.3777
C 0.5078 -0.4235 -2.2429
H -0.6633 2.3299 1.8123
C -0.6382 0.2542 1.1862
C 2.4012 -1.9161 -3.5951
C 0.0544 -0.6088 -0.9964
H -0.1663 -1.6214 -0.6776
H -0.8515 -0.7598 1.5062
C -1.5697 2.2253 4.3266
O 0.2217 -2.9639 -2.6552
F -2.8740 2.2470 4.7142
H 2.7734 -0.9806 -4.0038

Structure: CS(=O)(=O)/C=C/C=C/C=C/C(F)F

23
C8H10F2O2S
F 3.9438 3.4099 1.7558
H -3.2442 -1.4623 -2.1202
O -3.2692 -0.7230 0.5560
H 1.5326 -1.5899 -0.3632
F 3.6192 3.9385 -0.3363
C 1.0114 -0.6919 -0.0554
H 1.4115 3.7316 1.1092
H 2.8074 0.3487 0.0067
H 3.9003 2.0766 0.2876
H 0.1392 1.7583 0.7679
H -0.6163 -2.8754 -0.4068
H -1.0082 0.0638 0.3803
C -0.4260 -0.7994 0.0843
S -2.8214 -2.0171 0.1313
H -3.0275 -3.2293 -1.8773
C 1.7401 0.4245 0.1614
H -4.5391 -2.4367 -1.3626
C -1.0903 -1.9421 -0.1311
C -3.4651 -2.3152 -1.4856
O -3.0895 -3.1777 0.9273
C 3.3769 2.9769 0.5968
C 1.9100 2.8274 0.7860
C 1.2043 1.7037 0.5879

Structure: CS(=O)(=O)/C=C/C=C\C=C/C(F)F

23
C8H10F2O2S
H 1.4880 -1.3012 3.4473
H 0.1198 -2.0778 4.3160
C -0.9747 -0.9418 1.8430
H 1.4651 2.6220 -2.8195
C -0.6247 -0.4856 0.6334
H 0.9155 -0.6395 5.0070
F 0.4980 2.8768 -4.5412
C 1.1867 2.0533 -3.7056
F 2.3267 1.7052 -4.3631
H 0.4351 1.1093 -1.3325
O 0.2236 1.1101 2.8694
O -1.6633 0.0680 4.1140
H -1.0584 -1.2586 -2.6884
H -0.0192 0.4111 0.6012
C -0.7043 -0.6892 -1.8376
H 0.0533 0.2626 -4.2555
C 0.3812 0.8439 -3.4023
C 0.0800 0.4898 -2.1470
C -1.0258 -1.1256 -0.6014
H -1.5953 -1.8128 2.0080
C 0.6253 -1.1438 4.0877
H -1.6271 -2.0216 -0.5126
S -0.5053 -0.0548 3.2796

Structure: CS(=O)(=O)/C=C/C=C\C=C\C(F)F

30
C10H14N4OS
C 1.3253 3.8940 -0.3995
H 1.1264 -0.9719 0.4552
S -0.3863 2.5830 1.2493
C -1.3265 -0.0176 0.6199
H 0.2773 0.3965 2.0967
N 1.4543 1.5119 -0.3919
N -0.8994 -1.3785 0.4828
C -1.4659 -3.7648 0.2106
C 2.4348 1.6549 -1.2966
H -2.0259 -0.3733 2.6736
C 2.8500 2.8954 -1.7430
H 0.4374 -0.3199 -1.6464
C 0.4291 -1.6061 -0.0848
H -1.7098 0.4637 -0.2721
H -2.3532 -4.3823 0.2949
N 2.2900 4.0290 -1.2939
C -0.5474 0.8534 1.5691
H -2.7411 1.1114 1.8828
H 0.8608 4.7971 -0.0236
H -1.0359 -3.8937 -0.7825
C -1.9394 0.3895 1.9163
H 3.6410 2.9925 -2.4727
H 2.8826 0.7419 -1.6670
C -1.8917 -2.3330 0.4483
H 0.6995 -2.6420 0.0913
H -0.7253 -4.0879 0.9404
O -3.0616 -2.0467 0.6277
N 0.5826 -1.3086 -1.4906
H -0.0854 -1.8205 -2.0514
C 0.9036 2.6323 0.0568

Structure: CC(=O)N(CN)[C@H]1C[C@@H]1Sc1cnccn1

26
C10H12N4
H 0.5628 0.3285 1.8874
N 0.8655 -0.3734 -1.8390
C 1.4827 -2.6443 -1.5020
C 0.0025 1.0213 -0.0404
H -1.8760 0.0396 1.1578
H 0.7136 -0.5496 -2.8196
C -0.4694 2.2771 0.3329
N -1.1740 -0.6856 1.2152
N 2.1053 -3.5285 -1.9102
C 1.0948 -1.1615 0.4368
C 0.1379 1.8963 -2.2697
H 0.3842 1.7665 -3.3182
H 1.0653 -2.0454 1.0711
H 2.1181 -0.7853 0.4178
H -0.9900 -0.7022 3.3474
H -0.9841 4.2524 -0.3453
H -0.7142 2.4758 1.3690
C -0.6193 3.2720 -0.6187
H -0.3683 -1.8599 -0.9485
C 0.3209 0.8253 -1.3840
H -2.2816 -1.7072 2.6567
C -1.2648 -1.3522 2.5077
H -0.6085 -2.2205 2.5267
C 0.6777 -1.5334 -0.9836
C 0.1405 -0.0929 0.9639
N -0.3219 3.0870 -1.9112

Structure: CN[C@H]1C[C@H](C#N)Nc2cnccc21